Calculated geometry and vibrations of CN(C)CC(=O)/C=C(/O)CO, C7H13NO3 (gas phase, Å, at the energy minimum):

24
C7H13NO3
H 1.66 2.32 2.46
N 0.63 0.61 1.85
H -1.20 1.61 1.41
O 1.27 -1.73 -2.53
H -0.77 -1.17 -4.81
H 0.92 -2.11 -3.35
C -0.06 -0.53 2.43
C -0.58 0.55 -0.32
H -1.27 0.06 -3.11
H 1.77 0.94 3.57
C 0.28 -0.96 -2.04
C 0.46 -0.29 -0.88
O -1.68 0.71 -0.84
C -0.24 1.32 0.95
C -0.98 -0.96 -2.87
C 1.11 1.49 2.90
H 0.62 -1.08 3.08
H -1.80 -1.39 -2.30
H -0.94 -0.23 3.01
H 0.26 2.24 0.63
H -0.39 -1.21 1.64
H 1.40 -0.38 -0.35
O -0.77 -1.75 -4.04
H 0.28 1.91 3.50

Harmonic vibrations (cm^-1): 26, 45, 85, 97, 154, 177, 192, 221, 258, 259, 313, 348, 380, 388, 408, 491, 515, 578, 627, 710, 730, 837, 869, 893, 962, 979, 995, 1063, 1071, 1078, 1123, 1146, 1188, 1198, 1208, 1272, 1301, 1313, 1336, 1356, 1383, 1385, 1444, 1461, 1467, 1474, 1483, 1493, 1504, 1507, 1518, 1654, 1731, 2945, 2950, 2965, 3053, 3077, 3079, 3090, 3123, 3126, 3139, 3217, 3646, 3880
Zero-point energy: 127.2 kcal/mol
Entropy at 298.15 K (vibrations below 60 cm^-1 counted as 60): 461.7 J/(mol K)
Rotational constants (GHz): 2.457, 0.496, 0.451